## Computed bond dissociation enthalpies (isolated molecules, 298.15 K, some bonds left out, ±3 kJ/mol)

### COC(=O)NC(=O)C1C(N)CCCC1SC

{"bond": "C-S", "radicals_formed": "COC(=O)NC(=O)C1[CH]CCCC1N + C[S]", "bond_dissociation_enthalpy_kj_per_mol": 299.7}
{"bond": "C-S", "radicals_formed": "COC(=O)NC(=O)C1C(N)CCCC1[S] + methyl radical, [CH3]", "bond_dissociation_enthalpy_kj_per_mol": 304.5}
{"bond": "C-N", "radicals_formed": "COC(=O)NC(=O)C1[CH]CCCC1SC + amino radical, [NH2]", "bond_dissociation_enthalpy_kj_per_mol": 362.5}
{"bond": "C-O", "radicals_formed": "methyl radical, [CH3] + CSC1CCCC(N)C1C(=O)NC([O])=O", "bond_dissociation_enthalpy_kj_per_mol": 367.7}
{"bond": "C-C", "radicals_formed": "COC(=O)N[C]=O + CSC1[CH]C(N)CCC1", "bond_dissociation_enthalpy_kj_per_mol": 372.7}
{"bond": "C-H", "radicals_formed": "COC(=O)NC(=O)[C]1C(N)CCCC1SC + hydrogen atom, [H]", "bond_dissociation_enthalpy_kj_per_mol": 389.9}
{"bond": "C-H", "radicals_formed": "[CH2]SC1CCCC(N)C1C(=O)NC(=O)OC + hydrogen atom, [H]", "bond_dissociation_enthalpy_kj_per_mol": 393.8}
{"bond": "C-H", "radicals_formed": "COC(=O)NC(=O)C1[C](SC)CCCC1N + hydrogen atom, [H]", "bond_dissociation_enthalpy_kj_per_mol": 399.0}
{"bond": "C-H", "radicals_formed": "COC(=O)NC(=O)C1C(N)C[CH]CC1SC + hydrogen atom, [H]", "bond_dissociation_enthalpy_kj_per_mol": 410.7}
{"bond": "C-H", "radicals_formed": "COC(=O)NC(=O)C1C(N)CC[CH]C1SC + hydrogen atom, [H]", "bond_dissociation_enthalpy_kj_per_mol": 415.2}
{"bond": "N-H", "radicals_formed": "COC(=O)NC(=O)C1C([NH])CCCC1SC + hydrogen atom, [H]", "bond_dissociation_enthalpy_kj_per_mol": 417.8}
{"bond": "C-H", "radicals_formed": "[CH2]OC(=O)NC(=O)C1C(N)CCCC1SC + hydrogen atom, [H]", "bond_dissociation_enthalpy_kj_per_mol": 418.0}
{"bond": "C-O", "radicals_formed": "methoxy radical, C[O] + CSC1CCCC(N)C1C(=O)N[C]=O", "bond_dissociation_enthalpy_kj_per_mol": 422.0}
{"bond": "C-H", "radicals_formed": "COC(=O)NC(=O)C1C(N)[CH]CCC1SC + hydrogen atom, [H]", "bond_dissociation_enthalpy_kj_per_mol": 422.9}
{"bond": "C-N", "radicals_formed": "COC([NH])=O + CSC1CCCC(N)C1[C]=O", "bond_dissociation_enthalpy_kj_per_mol": 423.3}
{"bond": "C-N", "radicals_formed": "CO[C]=O + CSC1CCCC(N)C1C([NH])=O", "bond_dissociation_enthalpy_kj_per_mol": 434.3}
{"bond": "N-H", "radicals_formed": "COC(=O)[N]C(=O)C1C(N)CCCC1SC + hydrogen atom, [H]", "bond_dissociation_enthalpy_kj_per_mol": 447.4}

### COC(=O)NC(=O)C1CCCCC1OC(F)(F)F

{"bond": "C-C", "radicals_formed": "COC(=O)N[C]=O + FC(F)(F)OC1[CH]CCCC1", "bond_dissociation_enthalpy_kj_per_mol": 374.2}
{"bond": "C-O", "radicals_formed": "methyl radical, [CH3] + [O]C(=O)NC(=O)C1CCCCC1OC(F)(F)F", "bond_dissociation_enthalpy_kj_per_mol": 374.8}
{"bond": "C-H", "radicals_formed": "COC(=O)NC(=O)[C]1CCCCC1OC(F)(F)F + hydrogen atom, [H]", "bond_dissociation_enthalpy_kj_per_mol": 407.2}
{"bond": "C-H", "radicals_formed": "COC(=O)NC(=O)C1CC[CH]CC1OC(F)(F)F + hydrogen atom, [H]", "bond_dissociation_enthalpy_kj_per_mol": 415.7}
{"bond": "C-H", "radicals_formed": "COC(=O)NC(=O)C1C[CH]CCC1OC(F)(F)F + hydrogen atom, [H]", "bond_dissociation_enthalpy_kj_per_mol": 417.5}
{"bond": "C-H", "radicals_formed": "COC(=O)NC(=O)C1CCCC[C]1OC(F)(F)F + hydrogen atom, [H]", "bond_dissociation_enthalpy_kj_per_mol": 417.6}
{"bond": "C-H", "radicals_formed": "[CH2]OC(=O)NC(=O)C1CCCCC1OC(F)(F)F + hydrogen atom, [H]", "bond_dissociation_enthalpy_kj_per_mol": 418.2}
{"bond": "C-H", "radicals_formed": "COC(=O)NC(=O)C1CCC[CH]C1OC(F)(F)F + hydrogen atom, [H]", "bond_dissociation_enthalpy_kj_per_mol": 419.7}
{"bond": "C-H", "radicals_formed": "COC(=O)NC(=O)C1[CH]CCCC1OC(F)(F)F + hydrogen atom, [H]", "bond_dissociation_enthalpy_kj_per_mol": 420.0}
{"bond": "C-O", "radicals_formed": "COC(=O)NC(=O)C1[CH]CCCC1 + [O]C(F)(F)F", "bond_dissociation_enthalpy_kj_per_mol": 421.8}
{"bond": "C-O", "radicals_formed": "methoxy radical, C[O] + O=[C]NC(=O)C1CCCCC1OC(F)(F)F", "bond_dissociation_enthalpy_kj_per_mol": 422.3}
{"bond": "C-N", "radicals_formed": "COC([NH])=O + O=[C]C1CCCCC1OC(F)(F)F", "bond_dissociation_enthalpy_kj_per_mol": 426.9}
{"bond": "C-O", "radicals_formed": "COC(=O)NC(=O)C1CCCCC1[O] + F[C](F)F", "bond_dissociation_enthalpy_kj_per_mol": 441.4}
{"bond": "C-N", "radicals_formed": "CO[C]=O + [NH]C(=O)C1CCCCC1OC(F)(F)F", "bond_dissociation_enthalpy_kj_per_mol": 443.5}
{"bond": "N-H", "radicals_formed": "COC(=O)[N]C(=O)C1CCCCC1OC(F)(F)F + hydrogen atom, [H]", "bond_dissociation_enthalpy_kj_per_mol": 485.7}
{"bond": "C-F", "radicals_formed": "COC(=O)NC(=O)C1CCCCC1O[C](F)F + fluorine atom, [F]", "bond_dissociation_enthalpy_kj_per_mol": 534.1}

### COC(=O)NC(=O)c1n[nH]nc1N(C)C1CCCCCCC1

{"bond": "C-N", "radicals_formed": "C[N]c1n[nH]nc1C(=O)NC(=O)OC + [CH]1CCCCCCC1", "bond_dissociation_enthalpy_kj_per_mol": 285.0}
{"bond": "C-N", "radicals_formed": "COC(=O)NC(=O)c1n[nH]nc1[N]C1CCCCCCC1 + methyl radical, [CH3]", "bond_dissociation_enthalpy_kj_per_mol": 303.9}
{"bond": "N-H", "radicals_formed": "COC(=O)NC(=O)C1=N[N]N=C1N(C)C1CCCCCCC1 + hydrogen atom, [H]", "bond_dissociation_enthalpy_kj_per_mol": 352.8}
{"bond": "C-O", "radicals_formed": "methyl radical, [CH3] + CN(c1n[nH]nc1C(=O)NC([O])=O)C1CCCCCCC1", "bond_dissociation_enthalpy_kj_per_mol": 360.3}
{"bond": "C-H", "radicals_formed": "COC(=O)NC(=O)c1n[nH]nc1N(C)[C]1CCCCCCC1 + hydrogen atom, [H]", "bond_dissociation_enthalpy_kj_per_mol": 362.7}
{"bond": "C-H", "radicals_formed": "[CH2]N(c1n[nH]nc1C(=O)NC(=O)OC)C1CCCCCCC1 + hydrogen atom, [H]", "bond_dissociation_enthalpy_kj_per_mol": 386.0}
{"bond": "C-H", "radicals_formed": "COC(=O)NC(=O)c1n[nH]nc1N(C)C1C[CH]CCCCC1 + hydrogen atom, [H]", "bond_dissociation_enthalpy_kj_per_mol": 391.8}
{"bond": "C-H", "radicals_formed": "COC(=O)NC(=O)c1n[nH]nc1N(C)C1CC[CH]CCCC1 + hydrogen atom, [H]", "bond_dissociation_enthalpy_kj_per_mol": 398.9}
{"bond": "C-H", "radicals_formed": "COC(=O)NC(=O)c1n[nH]nc1N(C)C1[CH]CCCCCC1 + hydrogen atom, [H]", "bond_dissociation_enthalpy_kj_per_mol": 401.1}
{"bond": "C-H", "radicals_formed": "COC(=O)NC(=O)c1n[nH]nc1N(C)C1CCC[CH]CCC1 + hydrogen atom, [H]", "bond_dissociation_enthalpy_kj_per_mol": 401.2}
{"bond": "C-N", "radicals_formed": "COC([NH])=O + CN(c1n[nH]nc1[C]=O)C1CCCCCCC1", "bond_dissociation_enthalpy_kj_per_mol": 412.1}
{"bond": "C-O", "radicals_formed": "methoxy radical, C[O] + CN(c1n[nH]nc1C(=O)N[C]=O)C1CCCCCCC1", "bond_dissociation_enthalpy_kj_per_mol": 413.6}
{"bond": "C-H", "radicals_formed": "[CH2]OC(=O)NC(=O)c1n[nH]nc1N(C)C1CCCCCCC1 + hydrogen atom, [H]", "bond_dissociation_enthalpy_kj_per_mol": 416.2}
{"bond": "C-N", "radicals_formed": "CO[C]=O + CN(c1n[nH]nc1C([NH])=O)C1CCCCCCC1", "bond_dissociation_enthalpy_kj_per_mol": 430.1}
{"bond": "C-N", "radicals_formed": "COC(=O)NC(=O)c1[c]n[nH]n1 + C[N]C1CCCCCCC1", "bond_dissociation_enthalpy_kj_per_mol": 431.7}
{"bond": "C-C", "radicals_formed": "COC(=O)N[C]=O + CN(c1[c]n[nH]n1)C1CCCCCCC1", "bond_dissociation_enthalpy_kj_per_mol": 440.8}
{"bond": "N-H", "radicals_formed": "COC(=O)[N]C(=O)c1n[nH]nc1N(C)C1CCCCCCC1 + hydrogen atom, [H]", "bond_dissociation_enthalpy_kj_per_mol": 477.5}

### COC(=O)NC1CCS1

{"bond": "C-O", "radicals_formed": "methyl radical, [CH3] + [O]C(=O)NC1CCS1", "bond_dissociation_enthalpy_kj_per_mol": 369.1}
{"bond": "C-N", "radicals_formed": "COC([NH])=O + [CH]1CCS1", "bond_dissociation_enthalpy_kj_per_mol": 389.2}
{"bond": "C-H", "radicals_formed": "COC(=O)N[C]1CCS1 + hydrogen atom, [H]", "bond_dissociation_enthalpy_kj_per_mol": 391.5}
{"bond": "C-H", "radicals_formed": "COC(=O)NC1C[CH]S1 + hydrogen atom, [H]", "bond_dissociation_enthalpy_kj_per_mol": 394.1}
{"bond": "C-H", "radicals_formed": "[CH2]OC(=O)NC1CCS1 + hydrogen atom, [H]", "bond_dissociation_enthalpy_kj_per_mol": 415.9}
{"bond": "C-H", "radicals_formed": "COC(=O)NC1[CH]CS1 + hydrogen atom, [H]", "bond_dissociation_enthalpy_kj_per_mol": 418.1}
{"bond": "C-O", "radicals_formed": "methoxy radical, C[O] + O=[C]NC1CCS1", "bond_dissociation_enthalpy_kj_per_mol": 419.1}
{"bond": "C-N", "radicals_formed": "CO[C]=O + [NH]C1CCS1", "bond_dissociation_enthalpy_kj_per_mol": 421.4}
{"bond": "N-H", "radicals_formed": "COC(=O)[N]C1CCS1 + hydrogen atom, [H]", "bond_dissociation_enthalpy_kj_per_mol": 443.0}

### COC(=O)NS(=O)(=O)C1CCOCN1

{"bond": "C-S", "radicals_formed": "COC(=O)N[S](=O)=O + [CH]1CCOCN1", "bond_dissociation_enthalpy_kj_per_mol": 301.8}
{"bond": "N-S", "radicals_formed": "COC([NH])=O + O=[S](=O)C1CCOCN1", "bond_dissociation_enthalpy_kj_per_mol": 322.5}
{"bond": "C-O", "radicals_formed": "methyl radical, [CH3] + [O]C(=O)NS(=O)(=O)C1CCOCN1", "bond_dissociation_enthalpy_kj_per_mol": 371.8}
{"bond": "C-H", "radicals_formed": "COC(=O)NS(=O)(=O)C1C[CH]OCN1 + hydrogen atom, [H]", "bond_dissociation_enthalpy_kj_per_mol": 394.7}
{"bond": "C-H", "radicals_formed": "COC(=O)NS(=O)(=O)C1CCO[CH]N1 + hydrogen atom, [H]", "bond_dissociation_enthalpy_kj_per_mol": 397.6}
{"bond": "C-N", "radicals_formed": "CO[C]=O + [NH]S(=O)(=O)C1CCOCN1", "bond_dissociation_enthalpy_kj_per_mol": 409.0}
{"bond": "N-H", "radicals_formed": "COC(=O)NS(=O)(=O)C1CCOC[N]1 + hydrogen atom, [H]", "bond_dissociation_enthalpy_kj_per_mol": 409.8}
{"bond": "C-O", "radicals_formed": "methoxy radical, C[O] + O=[C]NS(=O)(=O)C1CCOCN1", "bond_dissociation_enthalpy_kj_per_mol": 412.1}
{"bond": "C-H", "radicals_formed": "[CH2]OC(=O)NS(=O)(=O)C1CCOCN1 + hydrogen atom, [H]", "bond_dissociation_enthalpy_kj_per_mol": 416.2}
{"bond": "C-H", "radicals_formed": "COC(=O)NS(=O)(=O)C1[CH]COCN1 + hydrogen atom, [H]", "bond_dissociation_enthalpy_kj_per_mol": 419.7}
{"bond": "N-H", "radicals_formed": "COC(=O)[N]S(=O)(=O)C1CCOCN1 + hydrogen atom, [H]", "bond_dissociation_enthalpy_kj_per_mol": 453.4}

### COC(=O)Nc1cccnc1

{"bond": "C-O", "radicals_formed": "methyl radical, [CH3] + [O]C(=O)Nc1cccnc1", "bond_dissociation_enthalpy_kj_per_mol": 372.5}
{"bond": "C-N", "radicals_formed": "CO[C]=O + [NH]c1cccnc1", "bond_dissociation_enthalpy_kj_per_mol": 374.3}
{"bond": "N-H", "radicals_formed": "COC(=O)[N]c1cccnc1 + hydrogen atom, [H]", "bond_dissociation_enthalpy_kj_per_mol": 415.8}
{"bond": "C-H", "radicals_formed": "[CH2]OC(=O)Nc1cccnc1 + hydrogen atom, [H]", "bond_dissociation_enthalpy_kj_per_mol": 416.3}
{"bond": "C-O", "radicals_formed": "methoxy radical, C[O] + O=[C]Nc1cccnc1", "bond_dissociation_enthalpy_kj_per_mol": 418.9}
{"bond": "C-H", "radicals_formed": "COC(=O)Nc1[c]nccc1 + hydrogen atom, [H]", "bond_dissociation_enthalpy_kj_per_mol": 443.6}
{"bond": "C-H", "radicals_formed": "COC(=O)Nc1cc[c]nc1 + hydrogen atom, [H]", "bond_dissociation_enthalpy_kj_per_mol": 454.4}
{"bond": "C-N", "radicals_formed": "COC([NH])=O + [c]1cccnc1", "bond_dissociation_enthalpy_kj_per_mol": 464.7}
{"bond": "C-H", "radicals_formed": "COC(=O)Nc1c[c]cnc1 + hydrogen atom, [H]", "bond_dissociation_enthalpy_kj_per_mol": 473.0}
{"bond": "C-H", "radicals_formed": "COC(=O)Nc1[c]ccnc1 + hydrogen atom, [H]", "bond_dissociation_enthalpy_kj_per_mol": 475.2}